Bond dissociation enthalpy by substituent (computed, gas phase, 298.15 K, machine-learned potential, ±1.8 kJ/mol)

| substituent | molecule | product | bond dissociation enthalpy (kJ/mol) |
| --- | --- | --- | --- |
| benzyl | CC(CBr)CCc1ccccc1 | CC([CH]Br)CCc1ccccc1 + [H] | 412 |
| nitro | CC(CBr)C[N+](=O)[O-] | CC([CH]Br)C[N+](=O)[O-] + [H] | 415 |
| acetamido | CC(=O)NCC(C)CBr | CC(=O)NCC(C)[CH]Br + [H] | 415 |
| dimethylamino | CC(CBr)CN(C)C | CC([CH]Br)CN(C)C + [H] | 416 |
| formyl | CC(CBr)CC=O | CC([CH]Br)CC=O + [H] | 416 |
| mercapto | CC(CS)CBr | CC([CH]Br)CS + [H] | 416 |
| acetoxy | CC(=O)OCC(C)CBr | CC(=O)OCC(C)[CH]Br + [H] | 416 |
| methylthio | CSCC(C)CBr | CSCC(C)[CH]Br + [H] | 417 |